Relaxed molecules, calculated positions (bohr). Atoms in no particular order

atom,x (bohr),y (bohr),z (bohr)
H1,0.389,8.905,1.317
H2,-4.231,-1.061,-0.451
C3,2.015,-4.929,-4.034
N4,1.660,-5.266,0.476
C5,-1.250,2.967,-0.503
H6,-3.218,-3.891,1.129
C7,-0.952,1.753,1.806
C8,-2.623,-2.114,0.278
H9,-1.790,1.937,-2.177
H10,2.627,-3.172,-4.928
H11,4.161,-6.921,-1.944
C12,0.835,-4.281,-1.536
O13,-1.088,-2.603,-1.851
H14,0.561,-5.766,-5.240
H15,0.816,-4.625,2.070
C16,-0.157,3.080,3.931
O17,-1.386,-0.785,2.182
H18,-1.000,6.503,-2.445
H19,0.944,6.675,5.403
C20,0.327,5.647,3.749
C21,-0.771,5.553,-0.651
C22,0.014,6.902,1.456
H23,0.063,2.075,5.695
O24,4.054,-6.588,-3.736

Bonds of each atom but hydrogen, with their lengths:
C3: H10 2.064, C12 2.838, H14 2.066, O24 2.645
N4: C12 2.387, H15 1.914
C5: C7 2.626, H9 2.038, C21 2.634
C7: C5 2.626, C16 2.628, O17 2.602
C8: H2 2.056, H6 2.058, O13 2.670, O17 2.631
C12: C3 2.838, N4 2.387, O13 2.572
O13: C8 2.670, C12 2.572
C16: C7 2.628, C20 2.619, H23 2.042
O17: C7 2.602, C8 2.631
C20: C16 2.619, H19 2.043, C22 2.633
C21: C5 2.634, H18 2.043, C22 2.622
C22: H1 2.043, C20 2.633, C21 2.622
O24: C3 2.645, H11 1.826

Double bond: N4=C12
Aromatic bonds: C5:C7, C5:C21, C7:C16, C16:C20, C20:C22, C21:C22

SMILES: N=C(CO)OCOc1ccccc1

Atoms in the order of the SMILES: N4, C12, C3, O24, O13, C8, O17, C7, C5, C21, C22, C20, C16

---

atom,x (bohr),y (bohr),z (bohr)
C1,0.352,-0.511,0.082
H2,3.790,-2.968,-2.496
F3,5.168,0.139,-4.109
C4,-2.320,0.138,3.786
F5,2.229,-2.174,-5.825
S6,-4.574,1.592,5.694
C7,3.130,-1.336,-3.564
H8,-2.347,2.538,0.610
H9,-5.125,3.485,4.109
H10,0.452,1.794,-3.196
C11,1.176,0.148,-2.218
H12,-1.522,-1.533,4.661
C13,-1.549,0.868,1.485
H14,1.139,-2.180,0.979

Bonds of each atom but hydrogen, with their lengths:
C1: C11 2.530, C13 2.736, H14 2.052
F3: C7 2.574
C4: S6 3.292, H12 2.048, C13 2.534
F5: C7 2.574
S6: C4 3.292, H9 2.530
C7: H2 2.059, F3 2.574, F5 2.574, C11 2.799
C11: C1 2.530, C7 2.799, H10 2.047
C13: C1 2.736, C4 2.534, H8 2.047

Double bonds: C1=C11, C4=C13

C11=C1 E: C7 and C13 on opposite sides
C13=C4 E: C1 and S6 on opposite sides

SMILES: FC(F)/C=C/C=C/S

Atoms in the order of the SMILES: F5, C7, F3, C11, C1, C13, C4, S6

---

atom,x (bohr),y (bohr),z (bohr)
O1,4.481,0.775,0.276
H2,-3.366,-1.324,0.234
C3,2.537,1.416,1.346
H4,-2.895,1.124,-3.471
H5,2.345,3.355,2.093
B6,0.526,-0.763,1.377
C7,-1.554,-0.914,-0.692
H8,0.744,-2.433,2.862
H9,-1.145,-2.577,-1.869
O10,-1.673,1.340,-2.152

Bonds of each atom but hydrogen, with their lengths:
O1: C3 2.310
C3: O1 2.310, H5 2.087, B6 2.965
B6: C3 2.965, C7 2.938, H8 2.245
C7: H2 2.076, B6 2.938, H9 2.078, O10 2.688
O10: H4 1.811, C7 2.688

Double bond: O1=C3

SMILES: O=CBCO

Atoms in the order of the SMILES: O1, C3, B6, C7, O10

---

atom,x (bohr),y (bohr),z (bohr)
H1,1.340,-2.689,4.040
H2,2.007,-0.280,-2.252
H3,-3.713,0.372,-1.018
Cl4,-3.624,0.882,-6.108
H5,2.782,-1.213,1.450
N6,2.958,2.689,5.918
C7,-0.588,0.373,-5.052
C8,0.016,0.007,-2.624
H9,-2.695,-0.281,3.282
C10,-1.759,0.009,-0.540
C11,2.280,1.079,4.609
H12,0.798,0.380,-6.545
C13,1.391,-0.947,2.940
C14,-1.193,-0.380,1.899

Bonds of each atom but hydrogen, with their lengths:
Cl4: C7 3.254
N6: C11 2.183
C7: Cl4 3.254, C8 2.529, H12 2.037
C8: H2 2.046, C7 2.529, C10 2.737
C10: H3 2.044, C8 2.737, C14 2.534
C11: N6 2.183, C13 2.771
C13: H1 2.061, H5 2.056, C11 2.771, C14 2.843
C14: H9 2.044, C10 2.534, C13 2.843

Double bonds: C7=C8, C10=C14
Triple bond: N6#C11

C14=C10 Z: C13 and C8 on the same side
C8=C7 Z: C10 and Cl4 on the same side

SMILES: N#CC/C=C\C=C/Cl

Atoms in the order of the SMILES: N6, C11, C13, C14, C10, C8, C7, Cl4